## Effects of one substituent (calculated, isolated molecules, 298.15 K, machine-learned potential, ±2 kJ/mol)

### Bond dissociation enthalpy

substituent	molecule	product	bond dissociation enthalpy (kJ/mol)
nitro	CC(=O)N1CCOC([N+](=O)[O-])C1	CC(=O)N1C[CH]OC([N+](=O)[O-])C1 + [H]	414.7
cyano	CC(=O)N1CCOC(C#N)C1	CC(=O)N1C[CH]OC(C#N)C1 + [H]	414.2
phenyl	CC(=O)N1CCOC(c2ccccc2)C1	CC(=O)N1C[CH]OC(c2ccccc2)C1 + [H]	406.9
carbamoyl	CC(=O)N1CCOC(C(N)=O)C1	CC(=O)N1C[CH]OC(C(N)=O)C1 + [H]	408.4
hydroxy	CC(=O)N1CCOC(O)C1	CC(=O)N1C[CH]OC(O)C1 + [H]	409.8
isopropyl	CC(=O)N1CCOC(C(C)C)C1	CC(=O)N1C[CH]OC(C(C)C)C1 + [H]	405.8
acetoxy	CC(=O)OC1CN(C(C)=O)CCO1	CC(=O)OC1CN(C(C)=O)C[CH]O1 + [H]	409.4
hydroxymethyl	CC(=O)N1CCOC(CO)C1	CC(=O)N1C[CH]OC(CO)C1 + [H]	407.3
methyl	CC(=O)N1CCOC(C)C1	CC(=O)N1C[CH]OC(C)C1 + [H]	405.9
methylthio	CSC1CN(C(C)=O)CCO1	CSC1CN(C(C)=O)C[CH]O1 + [H]	413.4
tert-butyl	CC(=O)N1CCOC(C(C)(C)C)C1	CC(=O)N1C[CH]OC(C(C)(C)C)C1 + [H]	405.9
ethynyl	C#CC1CN(C(C)=O)CCO1	C#CC1CN(C(C)=O)C[CH]O1 + [H]	408.3
acetamido	CC(=O)NC1CN(C(C)=O)CCO1	CC(=O)NC1CN(C(C)=O)C[CH]O1 + [H]	406.9
dimethylamino	CC(=O)N1CCOC(N(C)C)C1	CC(=O)N1C[CH]OC(N(C)C)C1 + [H]	406.8
bromo	CC(=O)N1CCOC(Br)C1	CC(=O)N1C[CH]OC(Br)C1 + [H]	417.3
carboxy	CC(=O)N1CCOC(C(=O)O)C1	CC(=O)N1C[CH]OC(C(=O)O)C1 + [H]	413.6
acetyl	CC(=O)C1CN(C(C)=O)CCO1	CC(=O)C1CN(C(C)=O)C[CH]O1 + [H]	410.3
chloro	CC(=O)N1CCOC(Cl)C1	CC(=O)N1C[CH]OC(Cl)C1 + [H]	415.5
methylsulfonyl	CC(=O)N1CCOC(S(C)(=O)=O)C1	CC(=O)N1C[CH]OC(S(C)(=O)=O)C1 + [H]	414.8
mercapto	CC(=O)N1CCOC(S)C1	CC(=O)N1C[CH]OC(S)C1 + [H]	408.4

substituent	molecule	product	bond dissociation enthalpy (kJ/mol)
H	CC(C)N1CCNCC1	CC(C)N1C[CH]NCC1 + [H]	389.5
acetoxy	CC(=O)ON1CCN(C(C)C)CC1	CC(=O)ON1[CH]CN(C(C)C)CC1 + [H]	404.2
methylthio	CSN1CCN(C(C)C)CC1	CSN1[CH]CN(C(C)C)CC1 + [H]	394.0
methylsulfonyl	CC(C)N1CCN(S(C)(=O)=O)CC1	CC(C)N1C[CH]N(S(C)(=O)=O)CC1 + [H]	400.7
dimethylamino	CC(C)N1CCN(N(C)C)CC1	CC(C)N1C[CH]N(N(C)C)CC1 + [H]	365.4
mercapto	CC(C)N1CCN(S)CC1	CC(C)N1C[CH]N(S)CC1 + [H]	397.3
cyano	CC(C)N1CCN(C#N)CC1	CC(C)N1C[CH]N(C#N)CC1 + [H]	401.6
acetamido	CC(=O)NN1CCN(C(C)C)CC1	CC(=O)NN1[CH]CN(C(C)C)CC1 + [H]	398.6
cyclopropyl	CC(C)N1CCN(C2CC2)CC1	CC(C)N1C[CH]N(C2CC2)CC1 + [H]	392.0
amino	CC(C)N1CCN(N)CC1	CC(C)N1C[CH]N(N)CC1 + [H]	393.5
methyl	CC(C)N1CCN(C)CC1	CC(C)N1C[CH]N(C)CC1 + [H]	390.1
hydroxymethyl	CC(C)N1CCN(CO)CC1	CC(C)N1C[CH]N(CO)CC1 + [H]	396.9
fluoro	CC(C)N1CCN(F)CC1	CC(C)N1C[CH]N(F)CC1 + [H]	408.1
trifluoromethyl	CC(C)N1CCN(C(F)(F)F)CC1	CC(C)N1C[CH]N(C(F)(F)F)CC1 + [H]	404.0
methoxycarbonyl	COC(=O)N1CCN(C(C)C)CC1	COC(=O)N1[CH]CN(C(C)C)CC1 + [H]	395.1
carboxy	CC(C)N1CCN(C(=O)O)CC1	CC(C)N1C[CH]N(C(=O)O)CC1 + [H]	396.5
ethyl	CCN1CCN(C(C)C)CC1	CCN1[CH]CN(C(C)C)CC1 + [H]	389.7
aminomethyl	CC(C)N1CCN(CN)CC1	CC(C)N1C[CH]N(CN)CC1 + [H]	390.8
acetyl	CC(=O)N1CCN(C(C)C)CC1	CC(=O)N1[CH]CN(C(C)C)CC1 + [H]	390.0
carbamoyl	CC(C)N1CCN(C(N)=O)CC1	CC(C)N1C[CH]N(C(N)=O)CC1 + [H]	390.3

### Deprotonation enthalpy

substituent	molecule	product	deprotonation enthalpy (kJ/mol)
carbamoyl	CS(=O)(=O)CS(=O)(=O)NCC(N)=O	CS(=O)(=O)CS(=O)(=O)N[CH-]C(N)=O	1457.3
nitro	CS(=O)(=O)CS(=O)(=O)NC[N+](=O)[O-]	CS(=O)(=O)CS(=O)(=O)N[CH-][N+](=O)[O-]	1397.7
methoxycarbonyl	COC(=O)CNS(=O)(=O)CS(C)(=O)=O	COC(=O)[CH-]NS(=O)(=O)CS(C)(=O)=O	1439.2
formyl	CS(=O)(=O)CS(=O)(=O)NCC=O	CS(=O)(=O)CS(=O)(=O)N[CH-]C=O	1409.4
acetyl	CC(=O)CNS(=O)(=O)CS(C)(=O)=O	CC(=O)[CH-]NS(=O)(=O)CS(C)(=O)=O	1418.3
methylsulfonyl	CS(=O)(=O)CNS(=O)(=O)CS(C)(=O)=O	CS(=O)(=O)[CH-]NS(=O)(=O)CS(C)(=O)=O	1452.8
carboxy	CS(=O)(=O)CS(=O)(=O)NCC(=O)O	CS(=O)(=O)CS(=O)(=O)N[CH-]C(=O)O	1433.3
cyano	CS(=O)(=O)CS(=O)(=O)NCC#N	CS(=O)(=O)CS(=O)(=O)N[CH-]C#N	1451.2